Calculated conformers (gas phase, atoms numbered as in the SMILES, hydrogens last, from a machine-learned potential, ±0.4 kJ/mol)

C[C@H](F)CC(C)(C)C

{"conformer": "1", "shape": "C1-C2-C4-C5 -172°; C2-C4-C5-C6 178°", "energy_above_the_lowest_kj_per_mol": 0.0}
{"conformer": "2", "shape": "C1-C2-C4-C5 -97°; C2-C4-C5-C6 174°", "energy_above_the_lowest_kj_per_mol": 5.6}
{"conformer": "3", "shape": "C1-C2-C4-C5 52°; C2-C4-C5-C6 -76°", "energy_above_the_lowest_kj_per_mol": 11.6}

CN(C)[C@H]1CCCCN1/C=N/c1ncnn1C(=O)O

{"conformer": "1", "shape": "C1-N2-C4-C5 53°; C8-N9-C10-N11 178°; C10-N11-C12-N13 -3°; N15-N16-C17-O18 0°; N16-C17-O19-H37 0°; hydrogen bond O19-H···N11 1.70 Å", "energy_above_the_lowest_kj_per_mol": 0.0}
{"conformer": "2", "shape": "C1-N2-C4-C5 54°; C8-N9-C10-N11 176°; C10-N11-C12-N13 -16°; N15-N16-C17-O18 177°; N16-C17-O19-H37 1°; hydrogen bond O19-H···N15 1.93 Å", "energy_above_the_lowest_kj_per_mol": 5.3}
{"conformer": "3", "shape": "C1-N2-C4-C5 85°; C8-N9-C10-N11 6°; C10-N11-C12-N13 -6°; N15-N16-C17-O18 0°; N16-C17-O19-H37 0°; hydrogen bond O19-H···N11 1.70 Å", "energy_above_the_lowest_kj_per_mol": 10.6}
{"conformer": "4", "shape": "C1-N2-C4-C5 -72°; C8-N9-C10-N11 -170°; C10-N11-C12-N13 -4°; N15-N16-C17-O18 179°; N16-C17-O19-H37 0°; hydrogen bond O19-H···N15 1.92 Å", "energy_above_the_lowest_kj_per_mol": 18.3}
{"conformer": "5", "shape": "C1-N2-C4-C5 55°; C8-N9-C10-N11 -1°; C10-N11-C12-N13 -6°; N15-N16-C17-O18 176°; N16-C17-O19-H37 180°", "energy_above_the_lowest_kj_per_mol": 23.4}